**Computed conformers of C[C@H](C#N)CCBr (isolated molecules, atoms numbered as in the SMILES, hydrogens last, ±0.004 eV)**

conformer	shape	relative energy (eV)
1	C1-C2-C5-C6 -179°; C2-C5-C6-Br7 65°	0.000
2	C1-C2-C5-C6 -57°; C2-C5-C6-Br7 -59°	0.038
3	C1-C2-C5-C6 -177°; C2-C5-C6-Br7 178°	0.045
4	C1-C2-C5-C6 63°; C2-C5-C6-Br7 179°	0.075
5	C1-C2-C5-C6 -63°; C2-C5-C6-Br7 -176°	0.099